Bond strengths (computed, gas phase, 298.15 K, ±0.02 eV):

CN(C)c1nc(C#N)cs1

| bond | radicals formed | bond dissociation enthalpy (eV) |
| --- | --- | --- |
| C-N | methyl radical ([CH3]) + C[N]c1nc(C#N)cs1 | 3.149 |
| C-N | C[N]C + N#Cc1cs[c]n1 | 4.433 |
| C-C | CN(C)c1n[c]cs1 + [C]#N | 5.803 |
| C-H | [CH2]N(C)c1nc(C#N)cs1 + hydrogen atom ([H]) | 3.970 |
| C-H | CN(C)c1nc(C#N)[c]s1 + hydrogen atom ([H]) | 5.197 |

CN(C)c1nc(CN)cs1

| bond | radicals formed | bond dissociation enthalpy (eV) |
| --- | --- | --- |
| C-N | methyl radical ([CH3]) + C[N]c1nc(CN)cs1 | 3.028 |
| C-N | C[N]C + NCc1cs[c]n1 | 4.317 |
| C-C | CN(C)c1n[c]cs1 + [CH2]N | 4.289 |
| C-N | [CH2]c1csc(N(C)C)n1 + amino radical ([NH2]) | 3.187 |
| C-H | [CH2]N(C)c1nc(CN)cs1 + hydrogen atom ([H]) | 3.958 |
| C-H | CN(C)c1nc([CH]N)cs1 + hydrogen atom ([H]) | 3.470 |
| N-H | CN(C)c1nc(C[NH])cs1 + hydrogen atom ([H]) | 4.350 |
| C-H | CN(C)c1nc(CN)[c]s1 + hydrogen atom ([H]) | 5.141 |

CN(C)c1nc(Cc2ccccc2)cs1

| bond | radicals formed | bond dissociation enthalpy (eV) |
| --- | --- | --- |
| C-N | methyl radical ([CH3]) + C[N]c1nc(Cc2ccccc2)cs1 | 3.006 |
| C-N | C[N]C + [c]1nc(Cc2ccccc2)cs1 | 4.307 |
| C-C | CN(C)c1n[c]cs1 + benzyl radical ([CH2]c1ccccc1) | 4.088 |
| C-C | [CH2]c1csc(N(C)C)n1 + phenyl radical ([c]1ccccc1) | 3.937 |
| C-H | [CH2]N(C)c1nc(Cc2ccccc2)cs1 + hydrogen atom ([H]) | 3.957 |
| C-H | CN(C)c1nc([CH]c2ccccc2)cs1 + hydrogen atom ([H]) | 3.582 |
| C-H | CN(C)c1nc(Cc2[c]cccc2)cs1 + hydrogen atom ([H]) | 4.889 |
| C-H | CN(C)c1nc(Cc2c[c]ccc2)cs1 + hydrogen atom ([H]) | 4.878 |
| C-H | CN(C)c1nc(Cc2cc[c]cc2)cs1 + hydrogen atom ([H]) | 4.892 |
| C-H | CN(C)c1nc(Cc2ccccc2)[c]s1 + hydrogen atom ([H]) | 5.165 |

CN(C)c1nc(F)cs1

| bond | radicals formed | bond dissociation enthalpy (eV) |
| --- | --- | --- |
| C-N | methyl radical ([CH3]) + C[N]c1nc(F)cs1 | 2.968 |
| C-N | C[N]C + Fc1cs[c]n1 | 4.410 |
| C-F | CN(C)c1n[c]cs1 + fluorine atom ([F]) | 5.528 |
| C-H | [CH2]N(C)c1nc(F)cs1 + hydrogen atom ([H]) | 3.966 |
| C-H | CN(C)c1nc(F)[c]s1 + hydrogen atom ([H]) | 5.032 |